Geometry, calculated (gas phase, Å, at the energy minimum)

**OB(O)[C@H]1CCS[C@@H](O)CC1, C6H13BO3S**

Rotational constants (GHz): 1.348, 0.832, 0.748

24
OB(O)[C@H]1CCS[C@@H](O)CC1 C6H13BO3S
O 1.357 2.319 0.078
B 0.198 1.721 -0.342
O -0.254 2.048 -1.587
C -0.709 0.831 0.599
C -1.840 0.087 -0.122
C -1.416 -0.932 -1.164
S -0.455 -2.348 -0.569
C 1.147 -1.559 -0.206
O 1.507 -0.613 -1.193
C 1.245 -0.864 1.142
C 0.035 -0.056 1.616
H 1.626 2.050 0.955
H 0.355 2.644 -2.029
H -1.228 1.585 1.210
H -2.466 0.821 -0.635
H -2.467 -0.409 0.623
H -0.859 -0.448 -1.963
H -2.295 -1.397 -1.612
H 1.845 -2.401 -0.219
H 1.404 -1.030 -2.054
H 1.452 -1.627 1.894
H 2.137 -0.236 1.081
H -0.692 -0.750 2.044
H 0.376 0.561 2.452

**CP(C)C(F)(F)[C@H]1C[C@@H](CCCc2ccc(F)cc2)NCN1, C16H24F3N2P**

Rotational constants (GHz): 0.357, 0.126, 0.111

46
CP(C)C(F)(F)[C@H]1C[C@@H](CCCc2ccc(F)cc2)NCN1 C16H24F3N2P
C 2.591 -3.020 3.126
P 2.271 -1.796 1.795
C 3.965 -1.678 1.106
C 1.477 -2.991 0.580
F 2.359 -3.960 0.159
F 0.495 -3.671 1.258
C 0.850 -2.379 -0.659
C -0.270 -1.401 -0.345
C -0.965 -0.973 -1.651
C -1.672 0.366 -1.492
C -2.728 0.377 -0.396
C -3.432 1.731 -0.267
C -2.498 2.823 0.180
C -2.085 2.894 1.512
C -1.188 3.866 1.940
C -0.706 4.771 1.012
F 0.162 5.715 1.416
C -1.089 4.738 -0.315
C -1.989 3.757 -0.721
N -0.010 -0.895 -2.774
C 1.335 -0.645 -2.299
N 1.887 -1.686 -1.420
H 1.657 -3.307 3.604
H 3.094 -3.910 2.749
H 3.225 -2.541 3.871
H 3.951 -1.075 0.203
H 4.586 -1.186 1.854
H 4.381 -2.660 0.886
H 0.421 -3.229 -1.210
H -0.982 -1.859 0.339
H 0.151 -0.528 0.160
H -1.706 -1.732 -1.915
H -0.918 1.133 -1.288
H -2.130 0.625 -2.449
H -3.474 -0.396 -0.603
H -2.275 0.127 0.567
H -3.874 2.001 -1.228
H -4.253 1.641 0.447
H -2.473 2.182 2.228
H -0.867 3.929 2.969
H -0.690 5.464 -1.007
H -2.297 3.718 -1.757
H -0.025 -1.756 -3.302
H 2.009 -0.524 -3.144
H 1.318 0.300 -1.756
H 2.412 -2.358 -1.962

**CS(=O)(=O)c1ccc(CC#N)cc1, C9H9NO2S**

Rotational constants (GHz): 2.041, 0.336, 0.309

22
CS(=O)(=O)c1ccc(CC#N)cc1 C9H9NO2S
C 1.978 -1.992 2.082
S 2.459 -1.231 0.562
O 2.771 -2.275 -0.369
O 3.416 -0.211 0.870
C 0.980 -0.439 0.011
C 0.719 0.867 0.403
C -0.448 1.489 -0.031
C -1.340 0.807 -0.852
C -2.607 1.451 -1.375
C -2.920 2.728 -0.738
N -3.148 3.739 -0.227
C -1.059 -0.504 -1.242
C 0.100 -1.133 -0.814
H 1.198 -2.721 1.883
H 1.638 -1.224 2.772
H 2.871 -2.481 2.464
H 1.431 1.393 1.022
H -0.658 2.506 0.270
H -2.519 1.621 -2.449
H -3.453 0.780 -1.228
H -1.748 -1.032 -1.888
H 0.339 -2.139 -1.126

**CC(C)[C@H](C)CC(=O)O, C7H14O2**

Rotational constants (GHz): 2.619, 0.881, 0.840

23
CC(C)[C@H](C)CC(=O)O C7H14O2
C -1.546 -0.646 -1.608
C -0.432 0.342 -1.279
C 0.861 -0.067 -1.979
C -0.270 0.540 0.237
C 0.599 1.750 0.564
C 0.274 -0.702 0.934
C 0.071 -0.674 2.424
O -0.702 0.025 3.026
O 0.860 -1.576 3.048
H -2.474 -0.377 -1.104
H -1.283 -1.663 -1.310
H -1.736 -0.665 -2.681
H -0.732 1.316 -1.676
H 0.708 -0.117 -3.057
H 1.188 -1.055 -1.652
H 1.670 0.637 -1.792
H -1.267 0.727 0.645
H 0.218 2.644 0.072
H 1.628 1.597 0.236
H 0.611 1.938 1.637
H -0.223 -1.610 0.585
H 1.338 -0.842 0.740
H 0.639 -1.521 3.987

**CCO[C@H]1CCCC[C@H]1Cl, C8H15ClO**

Rotational constants (GHz): 1.769, 0.774, 0.635

25
CCO[C@H]1CCCC[C@H]1Cl C8H15ClO
C 3.335 -1.744 0.289
C 2.032 -1.153 0.770
O 1.418 -0.512 -0.333
C 0.288 0.261 -0.013
C -0.158 0.949 -1.288
C -1.377 1.835 -1.049
C -2.523 1.032 -0.443
C -2.076 0.345 0.841
C -0.849 -0.532 0.635
Cl -1.262 -1.965 -0.367
H 3.839 -2.263 1.102
H 3.990 -0.962 -0.089
H 3.146 -2.454 -0.513
H 1.383 -1.942 1.161
H 2.204 -0.425 1.573
H 0.567 1.024 0.733
H -0.391 0.178 -2.025
H 0.680 1.527 -1.675
H -1.689 2.293 -1.988
H -1.109 2.652 -0.372
H -3.375 1.680 -0.233
H -2.858 0.278 -1.157
H -1.810 1.103 1.585
H -2.878 -0.258 1.267
H -0.526 -0.947 1.587

**CCO[C@H]1CCCC[C@@H]1Cl, C8H15ClO**

Rotational constants (GHz): 1.731, 0.722, 0.625

25
CCO[C@H]1CCCC[C@@H]1Cl C8H15ClO
C 0.524 3.286 0.563
C 0.122 2.267 -0.474
O -0.265 1.082 0.198
C -0.666 0.043 -0.685
C 0.531 -0.717 -1.245
C 1.310 -1.420 -0.137
C 0.401 -2.363 0.646
C -0.789 -1.607 1.225
C -1.566 -0.856 0.157
Cl -2.415 -2.009 -0.933
H 0.817 4.217 0.080
H 1.364 2.919 1.150
H -0.306 3.489 1.237
H 0.956 2.066 -1.154
H -0.717 2.633 -1.076
H -1.261 0.469 -1.500
H 0.164 -1.450 -1.965
H 1.172 -0.026 -1.794
H 2.148 -1.970 -0.567
H 1.726 -0.672 0.540
H 0.955 -2.843 1.454
H 0.043 -3.156 -0.013
H -1.464 -2.276 1.758
H -0.433 -0.856 1.935
H -2.352 -0.251 0.600